Proton affinities (computed, gas phase, 298.15 K, machine-learned potential, ±2 kJ/mol)

**COc1ccc2cc(C(C)C)oc2c1**

ion formed	atom	proton affinity (kJ/mol)
C[OH+]c1ccc2cc(C(C)C)oc2c1	O	803

**COc1ccc2cc(C3CC3)oc2c1**

ion formed	atom	proton affinity (kJ/mol)
C[OH+]c1ccc2cc(C3CC3)oc2c1	O	803

**COc1ccc2cc(C=O)oc2c1**

ion formed	atom	proton affinity (kJ/mol)
COc1ccc2cc(C=[OH+])oc2c1	O	895
C[OH+]c1ccc2cc(C=O)oc2c1	O	767

**COc1ccc2cc(CN)oc2c1**

ion formed	atom	proton affinity (kJ/mol)
COc1ccc2cc(C[NH3+])oc2c1	N	920
C[OH+]c1ccc2cc(CN)oc2c1	O	794

**COc1ccc2cc(N(C)C)oc2c1**

ion formed	atom	proton affinity (kJ/mol)
COc1ccc2cc([NH+](C)C)oc2c1	N	915
C[OH+]c1ccc2cc(N(C)C)oc2c1	O	819

**COc1ccc2cc(NC(C)=O)oc2c1**

ion formed	atom	proton affinity (kJ/mol)
COc1ccc2cc(NC(C)=[OH+])oc2c1	O	895
C[OH+]c1ccc2cc(NC(C)=O)oc2c1	O	803